Bond strengths (computed, gas phase, 298.15 K, machine-learned potential, ±0.02 eV):

Nc1ccc2cc(C=O)oc2c1:

bond,radicals formed,bond dissociation enthalpy (eV)
C-H,Nc1ccc2[c]c(C=O)oc2c1 + [H],5.221
C-H,Nc1[c]c2oc(C=O)cc2cc1 + [H],5.036
C-H,Nc1[c]cc2cc(C=O)oc2c1 + [H],4.938
C-H,Nc1c[c]c2cc(C=O)oc2c1 + [H],4.931
C-C,Nc1ccc2c[c]oc2c1 + [CH]=O,4.614
C-N,[NH2] + O=Cc1cc2cc[c]cc2o1,4.544
C-H,Nc1ccc2cc([C]=O)oc2c1 + [H],3.945
N-H,[NH]c1ccc2cc(C=O)oc2c1 + [H],3.890

C#Cc1cc(SC)on1:

bond,radicals formed,bond dissociation enthalpy (eV)
C-C,[C]#C + CSc1c[c]no1,6.121
C-H,[C]#Cc1cc(SC)on1 + [H],5.815
C-H,C#Cc1[c]c(SC)on1 + [H],5.318
C-H,C#Cc1cc(S[CH2])on1 + [H],4.150
C-S,C#Cc1c[c]on1 + C[S],4.016
C-S,C#Cc1cc([S])on1 + [CH3],2.880

CS(=O)(=O)c1cccc2ccc(C(F)(F)F)cc12:

bond,radicals formed,bond dissociation enthalpy (eV)
C-F,CS(=O)(=O)c1cccc2ccc([C](F)F)cc12 + [F],5.095
C-H,CS(=O)(=O)c1[c]ccc2ccc(C(F)(F)F)cc12 + [H],4.985
C-H,CS(=O)(=O)c1cccc2c[c]c(C(F)(F)F)cc12 + [H],4.966
C-H,CS(=O)(=O)c1cccc2ccc(C(F)(F)F)[c]c12 + [H],4.949
C-H,CS(=O)(=O)c1cccc2[c]cc(C(F)(F)F)cc12 + [H],4.932
C-H,CS(=O)(=O)c1c[c]cc2ccc(C(F)(F)F)cc12 + [H],4.923
C-H,CS(=O)(=O)c1cc[c]c2ccc(C(F)(F)F)cc12 + [H],4.920
C-C,CS(=O)(=O)c1cccc2cc[c]cc12 + F[C](F)F,4.773
C-H,[CH2]S(=O)(=O)c1cccc2ccc(C(F)(F)F)cc12 + [H],4.530
C-S,C[S](=O)=O + FC(F)(F)c1ccc2ccc[c]c2c1,3.527
C-S,[CH3] + O=[S](=O)c1cccc2ccc(C(F)(F)F)cc12,3.146

CP(C)(=O)CC(F)(F)F:

bond,radicals formed,bond dissociation enthalpy (eV)
C-F,CP(C)(=O)C[C](F)F + [F],5.450
C-H,[CH2]P(C)(=O)CC(F)(F)F + [H],4.472
C-H,CP(C)(=O)[CH]C(F)(F)F + [H],4.452
C-C,[CH2]P(C)(C)=O + F[C](F)F,4.277
C-P,[CH3] + C[P](=O)CC(F)(F)F,3.788
C-P,C[P](C)=O + [CH2]C(F)(F)F,3.707

CC(=O)Oc1cc(C(F)F)no1:

bond,radicals formed,bond dissociation enthalpy (eV)
C-H,CC(=O)Oc1[c]c(C(F)F)no1 + [H],5.345
C-F,CC(=O)Oc1cc([CH]F)no1 + [F],4.768
C-C,CC(=O)Oc1c[c]no1 + F[CH]F,4.707
C-O,CC([O])=O + FC(F)c1c[c]on1,4.596
C-H,[CH2]C(=O)Oc1cc(C(F)F)no1 + [H],4.263
C-H,CC(=O)Oc1cc([C](F)F)no1 + [H],4.255
C-C,[CH3] + O=[C]Oc1cc(C(F)F)no1,4.215
C-O,C[C]=O + [O]c1cc(C(F)F)no1,2.890

O=CC1CC(C(F)(F)F)CO1:

bond,radicals formed,bond dissociation enthalpy (eV)
C-F,O=CC1CC([C](F)F)CO1 + [F],5.520
C-H,O=CC1C[C](C(F)(F)F)CO1 + [H],4.316
C-H,O=CC1[CH]C(C(F)(F)F)CO1 + [H],4.277
C-C,O=CC1C[CH]CO1 + F[C](F)F,4.241
C-H,O=CC1CC(C(F)(F)F)[CH]O1 + [H],4.091
C-H,O=[C]C1CC(C(F)(F)F)CO1 + [H],3.861
C-H,O=C[C]1CC(C(F)(F)F)CO1 + [H],3.443
C-C,[CH]=O + FC(F)(F)C1C[CH]OC1,3.348

C=C(F)c1cccc(CC)c1:

bond,radicals formed,bond dissociation enthalpy (eV)
C-C,C=[C]F + CCc1c[c]ccc1,5.159
C-F,C=[C]c1cccc(CC)c1 + [F],5.126
C-H,[CH]=C(F)c1cccc(CC)c1 + [H],4.986
C-H,C=C(F)c1cc[c]c(CC)c1 + [H],4.897
C-H,C=C(F)c1c[c]cc(CC)c1 + [H],4.889
C-H,C=C(F)c1[c]ccc(CC)c1 + [H],4.882
C-H,C=C(F)c1[c]c(CC)ccc1 + [H],4.867
C-C,C=C(F)c1c[c]ccc1 + [CH2]C,4.447
C-H,[CH2]Cc1cccc(C(=C)F)c1 + [H],4.413
C-H,C=C(F)c1cccc([CH]C)c1 + [H],3.804
C-C,[CH2]c1cccc(C(=C)F)c1 + [CH3],3.367

CC(=O)C(C(=O)O)C(=O)O:

bond,radicals formed,bond dissociation enthalpy (eV)
O-H,CC(=O)C(C([O])=O)C(=O)O + [H],4.910
C-O,CC(=O)C([C]=O)C(=O)O + [OH],4.839
C-H,[CH2]C(=O)C(C(=O)O)C(=O)O + [H],4.156
C-C,[CH3] + O=[C]C(C(=O)O)C(=O)O,3.869
C-H,CC(=O)[C](C(=O)O)C(=O)O + [H],3.843
C-C,CC(=O)[CH]C(=O)O + O=[C]O,3.468
C-C,C[C]=O + O=C(O)[CH]C(=O)O,3.212